Computed forces (±0.009 eV/Å), one bond to hydrogen stretched or pressed. Atoms in the order of the SMILES, hydrogens last

molecule	bond	relaxed length (Å)	length (Å)	force on H, away from its neighbour (eV/Å)	energy above the relaxed shape (eV)
C=C[C@H](C=O)C[C@@H](C=C)C1CC1	C8–H21	1.086	1.303	-4.024	0.533
C#C[C@H](O)C=C	C1–H7	1.062	0.978	4.259	0.165
C#C/C=C/C=N/COC	C1–H10	1.061	1.168	-3.171	0.186
O[C@H]([C@H]1CO1)[C@H](O)Cc1ccc(Cl)cc1	O7–H22	0.962	1.154	-5.093	0.609